Conformers of CS[C@@H]1CC(=O)N([N+](=O)[O-])C1, computed (gas phase, atoms numbered as in the SMILES, hydrogens last, ±0.1 kcal/mol)

conformer: shape | energy above the lowest (kcal/mol)
1: C1-S2-C3-C4 -178°; C5-N7-N8-O9 30° | 0.00
2: C1-S2-C3-C4 -69°; C5-N7-N8-O9 -150° | 0.25
3: C1-S2-C3-C4 -176°; C5-N7-N8-O9 -22° | 0.32
4: C1-S2-C3-C4 60°; C5-N7-N8-O9 -21° | 0.57
5: C1-S2-C3-C4 55°; C5-N7-N8-O9 -150° | 0.61